**Enthalpies of homolysis (computed, isolated molecules, 298.15 K, ±0.7 kcal/mol)**

O=C(NC1NCCCN1C(O)C1CC1)c1ccccc1

bond	radicals formed	enthalpy of homolysis (kcal/mol)
C-H	O=C(NC1NCCCN1C(O)C1CC1)c1cc[c]cc1 + hydrogen atom ([H])	112.8
C-H	O=C(NC1NCCCN1C(O)C1CC1)c1c[c]ccc1 + hydrogen atom ([H])	112.8
C-H	O=C(NC1NCCCN1C(O)C1CC1)c1[c]cccc1 + hydrogen atom ([H])	111.0
C-H	O=C(NC1NCCCN1C(O)C1[CH]C1)c1ccccc1 + hydrogen atom ([H])	107.7
O-H	[O]C(C1CC1)N1CCCNC1NC(=O)c1ccccc1 + hydrogen atom ([H])	106.3
C-H	O=C(NC1NCCCN1C(O)[C]1CC1)c1ccccc1 + hydrogen atom ([H])	106.1
N-H	O=C([N]C1NCCCN1C(O)C1CC1)c1ccccc1 + hydrogen atom ([H])	104.6
C-C	O=[C]NC1NCCCN1C(O)C1CC1 + phenyl radical ([c]1ccccc1)	101.5
C-H	O=C(NC1NC[CH]CN1C(O)C1CC1)c1ccccc1 + hydrogen atom ([H])	100.3
C-N	O=[C]c1ccccc1 + [NH]C1NCCCN1C(O)C1CC1	98.8
N-H	O=C(NC1[N]CCCN1C(O)C1CC1)c1ccccc1 + hydrogen atom ([H])	97.4
C-C	O=C(NC1NCCCN1[CH]O)c1ccccc1 + [CH]1CC1	94.0
C-H	O=C(NC1NCC[CH]N1C(O)C1CC1)c1ccccc1 + hydrogen atom ([H])	93.2
C-H	O=C(NC1N[CH]CCN1C(O)C1CC1)c1ccccc1 + hydrogen atom ([H])	93.0
C-O	O=C(NC1NCCCN1[CH]C1CC1)c1ccccc1 + hydroxyl radical ([OH])	92.1
C-H	O=C(NC1NCCCN1[C](O)C1CC1)c1ccccc1 + hydrogen atom ([H])	91.8
C-N	[NH]C(=O)c1ccccc1 + OC(C1CC1)N1[CH]NCCC1	90.3
C-H	O=C(N[C]1NCCCN1C(O)C1CC1)c1ccccc1 + hydrogen atom ([H])	89.9
C-N	O=C(NC1[N]CCCN1)c1ccccc1 + O[CH]C1CC1	80.9

O=C(NC1NCCc2cnccc21)C1CCCCC1

bond	radicals formed	enthalpy of homolysis (kcal/mol)
C-H	O=C(NC1NCCc2cnc[c]c21)C1CCCCC1 + hydrogen atom ([H])	112.9
N-H	O=C([N]C1NCCc2cnccc21)C1CCCCC1 + hydrogen atom ([H])	109.2
C-H	O=C(NC1NCCc2cn[c]cc21)C1CCCCC1 + hydrogen atom ([H])	107.7
C-H	O=C(NC1NCCc2[c]nccc21)C1CCCCC1 + hydrogen atom ([H])	106.9
C-H	O=C(NC1NCCc2cnccc21)C1[CH]CCCC1 + hydrogen atom ([H])	100.1
C-H	O=C(NC1NCCc2cnccc21)C1CC[CH]CC1 + hydrogen atom ([H])	99.2
C-H	O=C(NC1NCCc2cnccc21)C1C[CH]CCC1 + hydrogen atom ([H])	98.9
C-N	O=[C]C1CCCCC1 + [NH]C1NCCc2cnccc21	97.4
N-H	O=C(NC1[N]CCc2cnccc21)C1CCCCC1 + hydrogen atom ([H])	96.0
C-H	O=C(NC1N[CH]Cc2cnccc21)C1CCCCC1 + hydrogen atom ([H])	92.7
C-H	O=C(NC1NCCc2cnccc21)[C]1CCCCC1 + hydrogen atom ([H])	92.1
C-C	O=[C]NC1NCCc2cnccc21 + [CH]1CCCCC1	88.3
C-H	O=C(NC1NC[CH]c2cnccc21)C1CCCCC1 + hydrogen atom ([H])	88.1
C-N	[NH]C(=O)C1CCCCC1 + [CH]1NCCc2cnccc21	77.5
C-H	O=C(N[C]1NCCc2cnccc21)C1CCCCC1 + hydrogen atom ([H])	75.0